# Electron affinities of radicals, computed (gas phase, 298.15 K, machine-learned potential, ±0.5 kcal/mol)

radical	anion	electron affinity (kcal/mol)
N#C[CH]C1C=CCCC1	N#C[CH-]C1C=CCCC1	35.5